## Bonds broken and formed, computed (isolated molecules, 298.15 K, bond dissociation enthalpies in kJ/mol, from a machine-learned potential, ±2 kJ/mol)

O=[N+]([O-])C1CC=CCC1 + chloromethane, CCl -> CC1C=CCCC1[N+](=O)[O-] + hydrogen chloride, Cl; broken C-H in O=[N+]([O-])C1CC=CCC1 358, C-Cl in chloromethane, CCl 350; formed C-C in CC1C=CCCC1[N+](=O)[O-] 317, H-Cl in hydrogen chloride, Cl 431; ΔH 708 - 748 = -40 kJ/mol